## Conformers of CCCN(C)[C@@H]1[C@H]2CCO[C@@H]2O[C@@H]1C(C)(C)C, calculated (gas phase, atoms numbered as in the SMILES, hydrogens last, from a machine-learned potential, ±0.4 kJ/mol)

conformer: shape | ΔE (kJ/mol)
- 1: C1-C2-C3-N4 -57°; C2-C3-N4-C5 -63°; C3-N4-C6-C7 -35°; O12-C13-C14-C15 52° | 0.00
- 2: C1-C2-C3-N4 172°; C2-C3-N4-C5 68°; C3-N4-C6-C7 -158°; O12-C13-C14-C15 168° | 1.16
- 3: C1-C2-C3-N4 -170°; C2-C3-N4-C5 -61°; C3-N4-C6-C7 -36°; O12-C13-C14-C15 52° | 2.16
- 4: C1-C2-C3-N4 174°; C2-C3-N4-C5 59°; C3-N4-C6-C7 -33°; O12-C13-C14-C15 -68° | 4.91
- 5: C1-C2-C3-N4 67°; C2-C3-N4-C5 -146°; C3-N4-C6-C7 -40°; O12-C13-C14-C15 51° | 4.98